Reaction energies (calculated, gas phase, 298.15 K, ±0.02 eV)

{"reaction": "CCCC=CCCC + 1,3-butadiene, C=CC=C → CCCC1CC=CCC1CCC", "reaction_enthalpy_ev": -1.610}
{"reaction": "CCCC=CCCC + hydrogen, [H][H] → CCCCCCCC", "reaction_enthalpy_ev": -1.180}
{"reaction": "CCCC=CCCC + methane, C → CC=CCCC + propane, CCC", "reaction_enthalpy_ev": 0.114}
{"reaction": "CCCC=CCCC + chlorine, ClCl → CCCC=CC(Cl)CC + hydrogen chloride, Cl", "reaction_enthalpy_ev": -1.367}
{"reaction": "CC(C)CCCCl → C=CCC(C)C + hydrogen chloride, Cl", "reaction_enthalpy_ev": 0.616}
{"reaction": "CC(C)CCCCl + methane, C → isobutane, CC(C)C + CCCCl", "reaction_enthalpy_ev": 0.088}
{"reaction": "CC(C)CCCCl + methane, C → CCC(C)C + chloroethane, CCCl", "reaction_enthalpy_ev": 0.119}
{"reaction": "CC(C)CCCCl + chlorine, ClCl → CC(C)(Cl)CCCCl + hydrogen chloride, Cl", "reaction_enthalpy_ev": -1.480}
{"reaction": "NCc1ccc(C=O)o1 + hydrogen, [H][H] → NCc1ccc(CO)o1", "reaction_enthalpy_ev": -0.646}
{"reaction": "NCc1ccc(C=O)o1 + water, O → NCc1ccc(C(O)O)o1", "reaction_enthalpy_ev": -0.130}
{"reaction": "NCc1ccc(C=O)o1 + hydroxylamine, NO → NCc1ccc(C=NO)o1 + water, O", "reaction_enthalpy_ev": -0.590}
{"reaction": "NCc1ccc(C=O)o1 + methane, C → formaldehyde, C=O + Cc1ccc(CN)o1", "reaction_enthalpy_ev": 0.448}
{"reaction": "O=CCSC(=O)CO + water, O → O=C(CO)SCC(O)O", "reaction_enthalpy_ev": -0.426}
{"reaction": "O=CCSC(=O)CO + hydrogen peroxide, OO → O=CCS(=O)C(=O)CO + water, O", "reaction_enthalpy_ev": -1.758}
{"reaction": "O=CCSC(=O)CO + methane, C → CC(=O)SCC=O + methanol, CO", "reaction_enthalpy_ev": 0.188}
{"reaction": "O=CCSC(=O)CO + methanol, CO → COC(O)CSC(=O)CO", "reaction_enthalpy_ev": -0.568}
{"reaction": "C#CCC(C)(C)N + chlorine, ClCl → C#CCC(C)(N)CCl + hydrogen chloride, Cl", "reaction_enthalpy_ev": -1.256}
{"reaction": "C#CCC(C)(C)N + methane, C → acetylene, C#C + CCC(C)(C)N", "reaction_enthalpy_ev": 0.398}
{"reaction": "C#CCC(C)(C)N + chlorine, ClCl → C#CC(Cl)C(C)(C)N + hydrogen chloride, Cl", "reaction_enthalpy_ev": -1.178}
{"reaction": "C#CCC(C)(C)N + hydrogen, [H][H] → C=CCC(C)(C)N", "reaction_enthalpy_ev": -1.683}
{"reaction": "COCPC(F)F + chlorine, ClCl → COCPC(F)(F)Cl + hydrogen chloride, Cl", "reaction_enthalpy_ev": -1.235}
{"reaction": "COCPC(F)F + chlorine, ClCl → COC(Cl)PC(F)F + hydrogen chloride, Cl", "reaction_enthalpy_ev": -1.349}